Electron affinities of radicals, calculated (gas phase, 298.15 K, from a machine-learned potential, ±0.5 kcal/mol):

radical,anion,electron affinity (kcal/mol)
N#C[C]1CC(CO)CO1,N#C[C-]1CC(CO)CO1,29.9
N#CC1CC(C[O])CO1,N#CC1CC(C[O-])CO1,57.7
N#C[C]1CC(Cl)CO1,N#C[C-]1CC(Cl)CO1,32.5